Computed enthalpies of isomers (isolated molecules, 298.15 K)

C9H13NS (±0.2 kcal/mol):

isomer,ΔH relative to the lowest isomer listed (kcal/mol)
C/C(=C\N(C)C)c1cccs1,1.0
C/C(=C/N(C)C)c1cccs1,0.0

C17H28N2O3S (±1 kcal/mol):

isomer,ΔH relative to the lowest isomer listed (kcal/mol)
CO/N=C/[C@@H]1C[C@@H](S(=O)(=O)[C@H]2C[C@H]3CCCNC[C@@H]3C2)[C@H]2C[C@H]21,63.6
CS[C@@H]1C[C@@H](C(=O)N[C@@]23CCCC[C@@H]2NCO3)[C@@H]1OCC1CC1,31.4
O=C(N[C@@]1(NO)CC[C@@H]2CCO[C@@H]21)[C@H]1SC[C@H]2CCCCC[C@@H]21,14.6
COC(=O)S[C@@]12CC[C@@H](CC(=O)[C@H]3CCNCN3)CC[C@H]1CC2,11.8
CC(C)N(c1ccccc1)S(=O)(=O)[C@@H]1CC[C@H](CNCCO)C1,5.5
C[C@@H](CS(=O)(=O)N[C@@H]1CO[C@H]2CCCCC[C@@H]2C1)c1ccc[nH]1,0.0